Enthalpies of isomers, computed (isolated molecules, 298.15 K):

**C4H8O3S (±0.016 eV)**

| isomer | enthalpy above the lowest of these (eV) |
| --- | --- |
| OCCC(=S)OCO | 0.000 |
| C[C@H](C=O)S(C)(=O)=O | 0.033 |
| CC(=O)OC[S@](C)=O | 0.093 |
| CS(=O)(=O)[C@H]1CCO1 | 0.957 |
| C[S@](=O)[C@H]1O[C@@H]1CO | 1.648 |
| C[S@](=O)C1COOC1 | 3.213 |

**C13H14FN3O5S2 (±0.015 eV)**

| isomer | enthalpy above the lowest of these (eV) |
| --- | --- |
| CO[C@]1(S(N)(=O)=O)N[C@](F)(CC(=O)c2ccsc2)Nc2cocc21 | 0.000 |
| CO[C@]1(S(N)(=O)=O)N[C@@](F)(CC(=O)c2ccsc2)Nc2cocc21 | 0.113 |

**C3H4BrNO2 (±0.007 eV)**

| isomer | enthalpy above the lowest of these (eV) |
| --- | --- |
| O=C(CO)/N=C\Br | 0.000 |
| O=C(CO)/N=C/Br | 0.085 |

**C10H11NO2S (±0.03 eV)**

| isomer | enthalpy above the lowest of these (eV) |
| --- | --- |
| N#CC[C@H](O)CC(=O)Cc1cccs1 | 0.000 |
| CS[C@H](O)/C=C/C(=O)c1ccncc1 | 0.531 |

**C11H22 (±0.009 eV)**

| isomer | enthalpy above the lowest of these (eV) |
| --- | --- |
| CC(C)(C)[C@H]1C[C@@H]1C(C)(C)C | 0.000 |
| CC(C)(C)[C@H]1C[C@H]1C(C)(C)C | 0.425 |

**C15H29N2OPS2 (±0.013 eV)**

| isomer | enthalpy above the lowest of these (eV) |
| --- | --- |
| CN[C@H]1C[C@H](SC[C@H]2CCCOC2)SCN1/C=C/P(C)C | 0.000 |
| CN[C@H]1C[C@H](SC[C@@H]2CCCOC2)SCN1/C=C\P(C)C | 0.163 |
| CN[C@H]1C[C@H](SC[C@H]2CCCOC2)SCN1/C=C\P(C)C | 0.302 |
| CN[C@H]1C[C@@H](SC[C@H]2CCCOC2)SCN1/C=C/P(C)C | 0.331 |

**C9H12N2 (±0.009 eV)**

| isomer | enthalpy above the lowest of these (eV) |
| --- | --- |
| CC/C(=N\C)c1ccncc1 | 0.000 |
| CC/C(=N/C)c1ccncc1 | 0.032 |

**C10H17NO3 (±0.03 eV)**

| isomer | enthalpy above the lowest of these (eV) |
| --- | --- |
| CC(=O)OC[C@H](C)C(=O)NCC1CC1 | 0.000 |
| CO[C@H](CC1CC1)C(=O)NCC(C)=O | 0.880 |